**Heats of reaction, calculated (isolated molecules, 298.15 K, ±0.03 eV)**

reaction                                                                   type                                                             reaction enthalpy (eV)  ΔG (eV)  log10 K
COCCC=NC#N = COC=CC=NC#N + [H][H]                                          reverse of the hydrogenation of the C=C bond                     0.792                   0.457    -7.7
COCC(O)C=NC#N = COC=CC=NC#N + O                                            reverse of the addition of water to the C=C bond                 -0.029                  -0.486   8.2
CO + COC=CC=NC(=O)O = COC=CC=NC(=O)OC + O                                  reverse of the hydrolysis of the C(=O)-O bond                    -0.208                  -0.153   2.6
COCCC=NC(=O)OC = COC=CC=NC(=O)OC + [H][H]                                  reverse of the hydrogenation of the C=C bond                     0.824                   0.483    -8.2
COCC(Cl)C=NC1CC1 = COC=CC=NC1CC1 + Cl                                      reverse of the addition of hydrogen chloride to the C=C bond     0.216                   -0.225   3.8
COC=CC=NC(C)C = COC=CC=NC1CC1 + [H][H]                                     reverse of the opening of the three-membered ring with hydrogen  1.648                   1.309    -22.1
COC=CC=Nc1ccc(F)cc1[N+](=O)[O-] + O = COC=CC=Nc1ccc(F)cc1 + O[N+](=O)[O-]  reverse of the nitration of the aromatic ring with nitric acid   1.104                   1.038    -17.6
COC(O)CC=Nc1ccc(F)cc1 = COC=CC=Nc1ccc(F)cc1 + O                            reverse of the addition of water to the C=C bond                 0.491                   -0.009   0.2
COCC=CCN = COCC=CC=N + [H][H]                                              reverse of the hydrogenation of the C=N bond                     0.825                   0.465    -7.9
COCC(Br)CC=N = COCC=CC=N + Br                                              reverse of the addition of hydrogen bromide to the C=C bond      0.631                   0.160    -2.7
COCC(Cl)CC=NCCl = COCC=CC=NCCl + Cl                                        reverse of the addition of hydrogen chloride to the C=C bond     0.541                   0.053    -0.9
COCCC(O)C=NCCl = COCC=CC=NCCl + O                                          reverse of the addition of water to the C=C bond                 0.402                   -0.127   2.1
COCN=CC(Br)C(N)Br = COCN=CC=CN + BrBr                                      reverse of the addition of bromine to the C=C bond               0.792                   0.299    -5.1
COCN=CC(Br)CN = COCN=CC=CN + Br                                            reverse of the addition of hydrogen bromide to the C=C bond      0.112                   -0.351   5.9
COCNCC=C[SiH3] = COCN=CC=C[SiH3] + [H][H]                                  reverse of the hydrogenation of the C=N bond                     0.832                   0.470    -7.9
COCN=CCC([SiH3])Br = COCN=CC=C[SiH3] + Br                                  reverse of the addition of hydrogen bromide to the C=C bond      0.487                   0.015    -0.3